## Bond strengths, computed (isolated molecules, 298.15 K, some bonds left out, ±0.5 kcal/mol)

### Cc1cccnc1C(C)(C)C

bond: radicals formed, bond dissociation enthalpy (kcal/mol)
C-C: C[C](C)c1ncccc1C + [CH3], 75.7
C-H: [CH2]c1cccnc1C(C)(C)C + [H], 89.5
C-C: Cc1[c]nccc1 + C[C](C)C, 89.8
C-C: [CH3] + CC(C)(C)c1[c]cccn1, 96.8
C-H: [CH2]C(C)(C)c1ncccc1C + [H], 100.0
C-H: Cc1cc[c]nc1C(C)(C)C + [H], 106.5
C-H: Cc1[c]ccnc1C(C)(C)C + [H], 111.4
C-H: Cc1c[c]cnc1C(C)(C)C + [H], 113.1

### BrC1CCC(Cc2ccccc2)C1

C-Br: [Br] + [CH]1CCC(Cc2ccccc2)C1, 69.1
C-C: BrC1C[CH]CC1 + [CH2]c1ccccc1, 74.8
C-H: BrC1CCC([CH]c2ccccc2)C1 + [H], 88.7
C-H: BrC1[CH]C(Cc2ccccc2)CC1 + [H], 93.5
C-H: BrC1[CH]CC(Cc2ccccc2)C1 + [H], 93.5
C-H: BrC1CC[C](Cc2ccccc2)C1 + [H], 95.1
C-H: Br[C]1CCC(Cc2ccccc2)C1 + [H], 95.8
C-H: BrC1C[CH]C(Cc2ccccc2)C1 + [H], 97.0
C-C: [CH2]C1CCC(Br)C1 + [c]1ccccc1, 103.5
C-H: BrC1CCC(Cc2[c]cccc2)C1 + [H], 112.3
C-H: BrC1CCC(Cc2c[c]ccc2)C1 + [H], 112.4
C-H: BrC1CCC(Cc2cc[c]cc2)C1 + [H], 112.9

### CC(C)c1ccc(CO)nn1

C-C: [CH3] + C[CH]c1ccc(CO)nn1, 77.7
C-H: CC(C)c1ccc([CH]O)nn1 + [H], 80.2
C-O: [CH2]c1ccc(C(C)C)nn1 + [OH], 84.9
C-H: C[C](C)c1ccc(CO)nn1 + [H], 86.7
C-C: CC(C)c1cc[c]nn1 + [CH2]O, 99.0
C-C: C[CH]C + OCc1cc[c]nn1, 100.1
C-H: [CH2]C(C)c1ccc(CO)nn1 + [H], 101.6
O-H: CC(C)c1ccc(C[O])nn1 + [H], 106.4
C-H: CC(C)c1[c]cc(CO)nn1 + [H], 111.0
C-H: CC(C)c1c[c]c(CO)nn1 + [H], 111.1

### NC(=O)c1cscc1Br

C-Br: NC(=O)c1[c]csc1 + [Br], 81.6
C-N: [NH2] + O=[C]c1cscc1Br, 99.2
C-C: N[C]=O + Brc1[c]csc1, 104.2
N-H: [NH]C(=O)c1cscc1Br + [H], 112.5
C-H: NC(=O)c1cs[c]c1Br + [H], 119.0
C-H: NC(=O)c1[c]scc1Br + [H], 119.6

### COc1ccccc1N

C-O: [CH3] + Nc1ccccc1[O], 55.5
N-H: COc1ccccc1[NH] + [H], 89.1
C-H: [CH2]Oc1ccccc1N + [H], 97.5
C-O: C[O] + Nc1[c]cccc1, 102.4
C-N: COc1[c]cccc1 + [NH2], 104.1
C-H: COc1[c]cccc1N + [H], 112.4
C-H: COc1cc[c]cc1N + [H], 113.2
C-H: COc1ccc[c]c1N + [H], 113.2
C-H: COc1c[c]ccc1N + [H], 113.4

### COCC(=O)ON=CP(C)C

N-O: COCC([O])=O + CP(C)C=[N], 48.7
C-O: COC[C]=O + CP(C)C=N[O], 69.5
C-P: COCC(=O)ON=C[P]C + [CH3], 71.0
C-O: C[O] + [CH2]C(=O)ON=CP(C)C, 79.2
C-P: [CH]=NOC(=O)COC + C[P]C, 79.6
C-C: [CH2]OC + CP(C)C=NO[C]=O, 84.5
C-O: [CH3] + CP(C)C=NOC(=O)C[O], 85.2
C-H: CO[CH]C(=O)ON=CP(C)C + [H], 87.9
C-H: [CH2]OCC(=O)ON=CP(C)C + [H], 97.2
C-H: [CH2]P(C)C=NOC(=O)COC + [H], 97.9